**Bond dissociation enthalpies, computed (gas phase, 298.15 K, ±0.02 eV)**

C1=CC(C2CCC2)C=CC1:

bond: radicals formed | bond dissociation enthalpy (eV)
C-C: [CH]1C=CCC=C1 + [CH]1CCC1 | 2.871
C-H: C1=C[C](C2CCC2)C=CC1 + [H] | 3.237
C-H: [CH]1C=CC(C2CCC2)C=C1 + [H] | 3.281
C-H: C1=CC([C]2CCC2)C=CC1 + [H] | 4.289
C-H: [CH]1CC(C2C=CCC=C2)C1 + [H] | 4.338
C-H: [CH]1CCC1C1C=CCC=C1 + [H] | 4.341
C-H: [C]1=CC(C2CCC2)C=CC1 + [H] | 4.752
C-H: [C]1=CCC=CC1C1CCC1 + [H] | 4.761

O=Cc1ccc(Cc2ccccc2)s1:

C-H: O=Cc1ccc([CH]c2ccccc2)s1 + [H] | 3.461
C-C: [CH2]c1ccc(C=O)s1 + [c]1ccccc1 | 3.769
C-H: O=[C]c1ccc(Cc2ccccc2)s1 + [H] | 3.913
C-C: O=Cc1cc[c]s1 + [CH2]c1ccccc1 | 4.159
C-C: [CH]=O + [c]1ccc(Cc2ccccc2)s1 | 4.549
C-H: O=Cc1ccc(Cc2c[c]ccc2)s1 + [H] | 4.889
C-H: O=Cc1ccc(Cc2[c]cccc2)s1 + [H] | 4.896
C-H: O=Cc1ccc(Cc2cc[c]cc2)s1 + [H] | 4.901
C-H: O=Cc1[c]cc(Cc2ccccc2)s1 + [H] | 5.017
C-H: O=Cc1c[c]c(Cc2ccccc2)s1 + [H] | 5.026